**Calculated bonds broken and formed (isolated molecules, 298.15 K, bond dissociation enthalpies in kcal/mol, ±0.4 kcal/mol)**

C#CC=[O+][O-] + chloromethane, CCl → CC#CC=[O+][O-] + hydrogen chloride, Cl; broken C-H in C#CC=[O+][O-] 117.2, C-Cl in chloromethane, CCl 83.6; formed C-C in CC#CC=[O+][O-] 112.1, H-Cl in hydrogen chloride, Cl 103.0; ΔH 200.8 - 215.1 = -14.3 kcal/mol

COCC=[O+][O-] + ammonia, N → methylamine, CN + [O-][O+]=CCO; broken C-O in COCC=[O+][O-] 85.4, N-H in ammonia, N 107.2; formed C-N in methylamine, CN 84.2, O-H in [O-][O+]=CCO 108.1; ΔH 192.6 - 192.3 = 0.3 kcal/mol